## Enthalpies of homolysis, computed (isolated molecules, 298.15 K, ±2 kJ/mol)

### CCCC(C)CS(C)(=O)=O

bond	radicals formed	enthalpy of homolysis (kJ/mol)
C-S	CCCC(C)C[S](=O)=O + [CH3]	295
C-S	[CH2]C(C)CCC + C[S](=O)=O	301
C-C	[CH2]CC + C[CH]CS(C)(=O)=O	356
C-C	CCC[CH]CS(C)(=O)=O + [CH3]	360
C-C	[CH3] + [CH2]CC(C)CS(C)(=O)=O	370
C-C	[CH2]C + [CH2]C(C)CS(C)(=O)=O	371
C-C	C[CH]CCC + [CH2]S(C)(=O)=O	378
C-H	CCC[C](C)CS(C)(=O)=O + [H]	395
C-H	C[CH]CC(C)CS(C)(=O)=O + [H]	408
C-H	CCCC(C)[CH]S(C)(=O)=O + [H]	413
C-H	CC[CH]C(C)CS(C)(=O)=O + [H]	414
C-H	[CH2]CCC(C)CS(C)(=O)=O + [H]	424
C-H	[CH2]C(CCC)CS(C)(=O)=O + [H]	426
C-H	[CH2]S(=O)(=O)CC(C)CCC + [H]	438

### C=CC1CCCC(C#N)C1

bond	radicals formed	enthalpy of homolysis (kJ/mol)
C-H	C=C[C]1CCCC(C#N)C1 + [H]	351
C-H	C=CC1CCC[C](C#N)C1 + [H]	378
C-H	C=CC1C[CH]CC(C#N)C1 + [H]	417
C-H	C=CC1[CH]CCC(C#N)C1 + [H]	418
C-C	[CH]=C + N#CC1C[CH]CCC1	418
C-H	C=CC1CC[CH]C(C#N)C1 + [H]	421
C-H	C=CC1[CH]C(C#N)CCC1 + [H]	422
C-H	C=[C]C1CCCC(C#N)C1 + [H]	452
C-H	[CH]=CC1CCCC(C#N)C1 + [H]	465
C-C	C=CC1C[CH]CCC1 + [C]#N	504

### COC1C(=O)OCC1c1ccc(N)cc1

bond	radicals formed	enthalpy of homolysis (kJ/mol)
C-O	C[O] + Nc1ccc(C2[CH]C(=O)OC2)cc1	333
C-O	[CH3] + Nc1ccc(C2COC(=O)C2[O])cc1	352
C-H	COC1[C](c2ccc(N)cc2)COC1=O + [H]	360
C-H	CO[C]1C(=O)OCC1c1ccc(N)cc1 + [H]	362
N-H	COC1C(=O)OCC1c1ccc([NH])cc1 + [H]	382
C-H	COC1C(=O)O[CH]C1c1ccc(N)cc1 + [H]	407
C-H	[CH2]OC1C(=O)OCC1c1ccc(N)cc1 + [H]	408
C-C	COC1[CH]COC1=O + Nc1cc[c]cc1	436
C-N	COC1C(=O)OCC1c1cc[c]cc1 + [NH2]	438
C-H	COC1C(=O)OCC1c1[c]cc(N)cc1 + [H]	467
C-H	COC1C(=O)OCC1c1c[c]c(N)cc1 + [H]	474